# Bond dissociation enthalpy by substituent (calculated, gas phase, 298.15 K, ±2 kJ/mol)

substituent	molecule	product	bond dissociation enthalpy (kJ/mol)
cyano	N#Cc1ccc2cccc(S)c2c1	N#Cc1ccc2cc[c]c(S)c2c1 + [H]	471
methoxycarbonyl	COC(=O)c1ccc2cccc(S)c2c1	COC(=O)c1ccc2cc[c]c(S)c2c1 + [H]	472
amino	Nc1ccc2cccc(S)c2c1	Nc1ccc2cc[c]c(S)c2c1 + [H]	473
methyl	Cc1ccc2cccc(S)c2c1	Cc1ccc2cc[c]c(S)c2c1 + [H]	474
isopropyl	CC(C)c1ccc2cccc(S)c2c1	CC(C)c1ccc2cc[c]c(S)c2c1 + [H]	474
ethyl	CCc1ccc2cccc(S)c2c1	CCc1ccc2cc[c]c(S)c2c1 + [H]	474
fluoro	Fc1ccc2cccc(S)c2c1	Fc1ccc2cc[c]c(S)c2c1 + [H]	475
bromo	Sc1cccc2ccc(Br)cc12	Sc1[c]ccc2ccc(Br)cc12 + [H]	475

substituent	molecule	product	bond dissociation enthalpy (kJ/mol)
amino	CCc1cccc2ccc(N)cc12	CCc1[c]ccc2ccc(N)cc12 + [H]	469
isopropyl	CCc1cccc2ccc(C(C)C)cc12	CCc1[c]ccc2ccc(C(C)C)cc12 + [H]	470
dimethylamino	CCc1cccc2ccc(N(C)C)cc12	CCc1[c]ccc2ccc(N(C)C)cc12 + [H]	470
fluoro	CCc1cccc2ccc(F)cc12	CCc1[c]ccc2ccc(F)cc12 + [H]	470
cyclopropyl	CCc1cccc2ccc(C3CC3)cc12	CCc1[c]ccc2ccc(C3CC3)cc12 + [H]	470
acetoxy	CCc1cccc2ccc(OC(C)=O)cc12	CCc1[c]ccc2ccc(OC(C)=O)cc12 + [H]	471
trifluoromethyl	CCc1cccc2ccc(C(F)(F)F)cc12	CCc1[c]ccc2ccc(C(F)(F)F)cc12 + [H]	471
carbamoyl	CCc1cccc2ccc(C(N)=O)cc12	CCc1[c]ccc2ccc(C(N)=O)cc12 + [H]	471

substituent	molecule	product	bond dissociation enthalpy (kJ/mol)
H	O=[N+]([O-])c1ccncn1	O=[N+]([O-])c1[c]cncn1 + [H]	488
ethyl	CCc1nccc([N+](=O)[O-])n1	CCc1nc[c]c([N+](=O)[O-])n1 + [H]	489
vinyl	C=Cc1nccc([N+](=O)[O-])n1	C=Cc1nc[c]c([N+](=O)[O-])n1 + [H]	490
carbamoyl	NC(=O)c1nccc([N+](=O)[O-])n1	NC(=O)c1nc[c]c([N+](=O)[O-])n1 + [H]	491
bromo	O=[N+]([O-])c1ccnc(Br)n1	O=[N+]([O-])c1[c]cnc(Br)n1 + [H]	492
chloro	O=[N+]([O-])c1ccnc(Cl)n1	O=[N+]([O-])c1[c]cnc(Cl)n1 + [H]	493
acetoxy	CC(=O)Oc1nccc([N+](=O)[O-])n1	CC(=O)Oc1nc[c]c([N+](=O)[O-])n1 + [H]	493
hydroxy	O=[N+]([O-])c1ccnc(O)n1	O=[N+]([O-])c1[c]cnc(O)n1 + [H]	495